Computed conformers (isolated molecules, atoms numbered as in the SMILES, hydrogens last, from a machine-learned potential, ±0.1 kcal/mol)

C=C[C@@H](O/C=C\C)C(C)=O:

conformer: shape | relative energy (kcal/mol)
1: C1-C2-C3-O4 -2°; C2-C3-O4-C5 -166°; C3-O4-C5-C6 -154°; C2-C3-C8-C9 -93° | 0.00
2: C1-C2-C3-O4 139°; C2-C3-O4-C5 -170°; C3-O4-C5-C6 -155°; C2-C3-C8-C9 -81° | 1.35
3: C1-C2-C3-O4 135°; C2-C3-O4-C5 -68°; C3-O4-C5-C6 -174°; C2-C3-C8-C9 -90° | 1.69
4: C1-C2-C3-O4 15°; C2-C3-O4-C5 67°; C3-O4-C5-C6 173°; C2-C3-C8-C9 -161° | 2.08
5: C1-C2-C3-O4 120°; C2-C3-O4-C5 -71°; C3-O4-C5-C6 -164°; C2-C3-C8-C9 -150° | 2.13

C=C[C@@H](O/C=C/C)C(N)=O:

1: C1-C2-C3-O4 2°; C2-C3-O4-C5 -163°; C3-O4-C5-C6 -7°; C2-C3-C8-N9 -96°; C3-C8-N9-H20 -8° | 0.00
2: C1-C2-C3-O4 133°; C2-C3-O4-C5 -166°; C3-O4-C5-C6 -5°; C2-C3-C8-N9 -85°; C3-C8-N9-H20 -174° | 0.78
3: C1-C2-C3-O4 1°; C2-C3-O4-C5 -83°; C3-O4-C5-C6 172°; C2-C3-C8-N9 -120°; C3-C8-N9-H20 -2° | 0.88
4: C1-C2-C3-O4 6°; C2-C3-O4-C5 -157°; C3-O4-C5-C6 -162°; C2-C3-C8-N9 -109°; C3-C8-N9-H20 -2° | 1.10
5: C1-C2-C3-O4 144°; C2-C3-O4-C5 -76°; C3-O4-C5-C6 2°; C2-C3-C8-N9 -108°; C3-C8-N9-H20 -11° | 1.34

C=C[C@@H](O/C=C\C)C(N)=O:

1: C1-C2-C3-O4 3°; C2-C3-O4-C5 -160°; C3-O4-C5-C6 -169°; C2-C3-C8-N9 -108°; C3-C8-N9-H20 178° | 0.00
2: C1-C2-C3-O4 126°; C2-C3-O4-C5 -69°; C3-O4-C5-C6 165°; C2-C3-C8-N9 -112°; C3-C8-N9-H20 -176° | 0.96
3: C1-C2-C3-O4 127°; C2-C3-O4-C5 -69°; C3-O4-C5-C6 -173°; C2-C3-C8-N9 -108°; C3-C8-N9-H20 -11° | 1.00
4: C1-C2-C3-O4 135°; C2-C3-O4-C5 -164°; C3-O4-C5-C6 -162°; C2-C3-C8-N9 -95°; C3-C8-N9-H20 -14° | 1.25
5: C1-C2-C3-O4 16°; C2-C3-O4-C5 63°; C3-O4-C5-C6 176°; C2-C3-C8-N9 -149°; C3-C8-N9-H20 -180° | 1.50

C=C[C@@H](O/C=C\C)C1CC1:

1: C1-C2-C3-O4 124°; C2-C3-O4-C5 -71°; C3-O4-C5-C6 -173°; C2-C3-C8-C9 -156° | 0.00
2: C1-C2-C3-O4 -5°; C2-C3-O4-C5 -79°; C3-O4-C5-C6 180°; C2-C3-C8-C9 -87° | 0.29
3: C1-C2-C3-O4 125°; C2-C3-O4-C5 -165°; C3-O4-C5-C6 -157°; C2-C3-C8-C9 151° | 0.80
4: C1-C2-C3-O4 -138°; C2-C3-O4-C5 65°; C3-O4-C5-C6 161°; C2-C3-C8-C9 159° | 0.95

C=C[C@@H](O/C=C/C)P(C)C:

1: C1-C2-C3-O4 -9°; C2-C3-O4-C5 -82°; C3-O4-C5-C6 8°; C2-C3-P8-C9 -177° | 0.00
2: C1-C2-C3-O4 -9°; C2-C3-O4-C5 -78°; C3-O4-C5-C6 -172°; C2-C3-P8-C9 -176° | 0.62
3: C1-C2-C3-O4 128°; C2-C3-O4-C5 -72°; C3-O4-C5-C6 -170°; C2-C3-P8-C9 -72° | 2.00
4: C1-C2-C3-O4 131°; C2-C3-O4-C5 -70°; C3-O4-C5-C6 -163°; C2-C3-P8-C9 172° | 2.04

C=C[C@@H](O/C=C/C)c1ccccc1:

1: C1-C2-C3-O4 -131°; C2-C3-O4-C5 -163°; C3-O4-C5-C6 -3°; C2-C3-C8-C9 -84° | 0.00
2: C1-C2-C3-O4 124°; C2-C3-O4-C5 -166°; C3-O4-C5-C6 -3°; C2-C3-C8-C9 90° | 0.23
3: C1-C2-C3-O4 133°; C2-C3-O4-C5 -77°; C3-O4-C5-C6 1°; C2-C3-C8-C9 -88° | 1.15
4: C1-C2-C3-O4 -132°; C2-C3-O4-C5 -168°; C3-O4-C5-C6 166°; C2-C3-C8-C9 97° | 1.21
5: C1-C2-C3-O4 121°; C2-C3-O4-C5 -69°; C3-O4-C5-C6 156°; C2-C3-C8-C9 63° | 1.47